# Torsional energies of C=C=CCC#CC, calculated (isolated molecules, the rest relaxed at each angle, atoms numbered as in the SMILES, hydrogens last, ±0.4 kJ/mol)

| C2-C3-C4-C5 angle (degrees) | energy (kJ/mol) |
| --- | --- |
| 0 | 0 |
| 60 | 9 |
| 120 | 0 |
| 180 | 6 |
| 240 | 0 |
| 300 | 9 |